Bond strengths (computed, isolated molecules, 298.15 K, some bonds left out, from a machine-learned potential, ±3 kJ/mol)

C#CN(C(=O)c1ccncc1)C1CC1

bond,radicals formed,bond dissociation enthalpy (kJ/mol)
C-H,[C]#CN(C(=O)c1ccncc1)C1CC1 + [H],505
C-H,C#CN(C(=O)c1[c]cncc1)C1CC1 + [H],470
C-N,[C]#C + O=C([N]C1CC1)c1ccncc1,466
C-H,C#CN(C(=O)c1ccncc1)C1[CH]C1 + [H],458
C-H,C#CN(C(=O)c1c[c]ncc1)C1CC1 + [H],450
C-H,C#CN([C]1CC1)C(=O)c1ccncc1 + [H],438
C-C,C#CN([C]=O)C1CC1 + [c]1ccncc1,416
C-N,C#C[N]C(=O)c1ccncc1 + [CH]1CC1,355
C-N,C#C[N]C1CC1 + O=[C]c1ccncc1,307

C#CN(C(=O)c1nccc(C(C)=O)n1)C1CCCCCC1C(F)F

bond,radicals formed,bond dissociation enthalpy (kJ/mol)
C-H,[C]#CN(C(=O)c1nccc(C(C)=O)n1)C1CCCCCC1C(F)F + [H],505
C-N,[C]#C + CC(=O)c1ccnc(C(=O)[N]C2CCCCCC2C(F)F)n1,505
C-F,C#CN(C(=O)c1nccc(C(C)=O)n1)C1CCCCCC1[CH]F + [F],504
C-H,C#CN(C(=O)c1nc[c]c(C(C)=O)n1)C1CCCCCC1C(F)F + [H],487
C-H,C#CN(C(=O)c1n[c]cc(C(C)=O)n1)C1CCCCCC1C(F)F + [H],451
C-H,C#CN(C(=O)c1nccc(C(C)=O)n1)C1CCCCCC1[C](F)F + [H],426
C-H,C#CN(C(=O)c1nccc(C(C)=O)n1)C1CC[CH]CCC1C(F)F + [H],412
C-H,C#CN(C(=O)c1nccc(C(C)=O)n1)C1C[CH]CCCC1C(F)F + [H],408
C-H,C#CN(C(=O)c1nccc(C(C)=O)n1)C1CCC[CH]CC1C(F)F + [H],408
C-H,C#CN(C(=O)c1nccc(C(C)=O)n1)C1CCCC[CH]C1C(F)F + [H],406
C-H,C#CN(C(=O)c1nccc(C(C)=O)n1)C1[CH]CCCCC1C(F)F + [H],405
C-C,C#CN([C]=O)C1CCCCCC1C(F)F + CC(=O)c1ccn[c]n1,400
C-H,C#CN(C(=O)c1nccc(C(C)=O)n1)C1CCCCC[C]1C(F)F + [H],399
C-H,C#CN(C(=O)c1nccc(C([CH2])=O)n1)C1CCCCCC1C(F)F + [H],399
C-H,C#CN([C]1CCCCCC1C(F)F)C(=O)c1nccc(C(C)=O)n1 + [H],399
C-C,C#CN(C(=O)c1n[c]ccn1)C1CCCCCC1C(F)F + C[C]=O,389
C-C,C#CN(C(=O)c1nccc(C(C)=O)n1)C1[CH]CCCCC1 + F[CH]F,385
C-C,C#CN(C(=O)c1nccc([C]=O)n1)C1CCCCCC1C(F)F + [CH3],378
C-N,C#C[N]C1CCCCCC1C(F)F + CC(=O)c1ccnc([C]=O)n1,328
C-N,C#C[N]C(=O)c1nccc(C(C)=O)n1 + FC(F)C1[CH]CCCCC1,325

C#CN(C)C(O)(c1ncc[nH]1)c1ccncc1CC1CCC1

bond,radicals formed,bond dissociation enthalpy (kJ/mol)
C-H,C#CN(C)C(O)(c1nc[c][nH]1)c1ccncc1CC1CCC1 + [H],505
C-H,C#CN(C)C(O)(c1n[c]c[nH]1)c1ccncc1CC1CCC1 + [H],496
C-N,[C]#C + C[N]C(O)(c1ncc[nH]1)c1ccncc1CC1CCC1,480
C-H,[C]#CN(C)C(O)(c1ncc[nH]1)c1ccncc1CC1CCC1 + [H],473
C-H,C#CN(C)C(O)(c1ncc[nH]1)c1[c]cncc1CC1CCC1 + [H],468
O-H,C#CN(C)C([O])(c1ncc[nH]1)c1ccncc1CC1CCC1 + [H],460
C-H,C#CN(C)C(O)(c1ncc[nH]1)c1c[c]ncc1CC1CCC1 + [H],450
C-H,C#CN(C)C(O)(c1ncc[nH]1)c1ccn[c]c1CC1CCC1 + [H],447
C-C,C#CN(C)C(O)(c1[c]cncc1)c1ncc[nH]1 + [CH2]C1CCC1,425
N-H,C#CN(C)C(O)(C1=NC=C[N]1)c1ccncc1CC1CCC1 + [H],421
C-H,C#CN(C)C(O)(c1ncc[nH]1)c1ccncc1CC1C[CH]C1 + [H],420
C-H,C#CN(C)C(O)(c1ncc[nH]1)c1ccncc1CC1[CH]CC1 + [H],420
C-C,C#CN(C)[C](O)c1ccncc1CC1CCC1 + [c]1ncc[nH]1,411
C-H,C#CN(C)C(O)(c1ncc[nH]1)c1ccncc1C[C]1CCC1 + [H],407
C-H,C#CN([CH2])C(O)(c1ncc[nH]1)c1ccncc1CC1CCC1 + [H],400
C-H,C#CN(C)C(O)(c1ncc[nH]1)c1ccncc1[CH]C1CCC1 + [H],371
C-C,C#CN(C)[C](O)c1ncc[nH]1 + [c]1ccncc1CC1CCC1,361
C-O,C#CN(C)[C](c1ncc[nH]1)c1ccncc1CC1CCC1 + [OH],337
C-C,C#CN(C)C(O)(c1ncc[nH]1)c1ccncc1[CH2] + [CH]1CCC1,331
C-N,C#C[N]C(O)(c1ncc[nH]1)c1ccncc1CC1CCC1 + [CH3],300
C-N,C#C[N]C + O[C](c1ncc[nH]1)c1ccncc1CC1CCC1,213

C#CN(C)C1CCCCCC1Oc1ccnnc1CCO

bond,radicals formed,bond dissociation enthalpy (kJ/mol)
C-N,[C]#C + C[N]C1CCCCCC1Oc1ccnnc1CCO,475
C-H,C#CN(C)C1CCCCCC1Oc1[c]cnnc1CCO + [H],466
C-H,[C]#CN(C)C1CCCCCC1Oc1ccnnc1CCO + [H],466
C-H,C#CN(C)C1CCCCCC1Oc1c[c]nnc1CCO + [H],455
O-H,C#CN(C)C1CCCCCC1Oc1ccnnc1CC[O] + [H],445
C-C,C#CN(C)C1CCCCCC1Oc1[c]nncc1 + [CH2]CO,438
C-O,C#CN(C)C1CCCCCC1[O] + OCCc1[c]ccnn1,432
C-H,C#CN(C)C1CCCC[CH]C1Oc1ccnnc1CCO + [H],413
C-O,C#CN(C)C1CCCCCC1Oc1ccnnc1C[CH2] + [OH],411
C-H,C#CN(C)C1C[CH]CCCC1Oc1ccnnc1CCO + [H],406
C-H,C#CN(C)C1CCCCC[C]1Oc1ccnnc1CCO + [H],406
C-H,C#CN(C)C1CC[CH]CCC1Oc1ccnnc1CCO + [H],406
C-H,C#CN(C)C1[CH]CCCCC1Oc1ccnnc1CCO + [H],404
C-H,C#CN(C)C1CCC[CH]CC1Oc1ccnnc1CCO + [H],402
C-H,C#CN(C)C1CCCCCC1Oc1ccnnc1C[CH]O + [H],394
C-H,C#CN([CH2])C1CCCCCC1Oc1ccnnc1CCO + [H],390
C-H,C#CN(C)C1CCCCCC1Oc1ccnnc1[CH]CO + [H],378
C-H,C#CN(C)[C]1CCCCCC1Oc1ccnnc1CCO + [H],375
C-C,C#CN(C)C1CCCCCC1Oc1ccnnc1[CH2] + [CH2]O,337
C-O,C#CN(C)C1[CH]CCCCC1 + [O]c1ccnnc1CCO,306
C-N,C#C[N]C1CCCCCC1Oc1ccnnc1CCO + [CH3],277
C-N,C#C[N]C + OCCc1nnccc1OC1[CH]CCCCC1,276

C#CN(N)C1SCOC(C(=O)OC)C1F

bond,radicals formed,bond dissociation enthalpy (kJ/mol)
C-H,[C]#CN(N)C1SCOC(C(=O)OC)C1F + [H],473
C-O,C#CN(N)C1SCOC([C]=O)C1F + C[O],420
C-H,C#CN(N)C1SCOC(C(=O)O[CH2])C1F + [H],419
C-H,C#CN(N)C1SCOC(C(=O)OC)[C]1F + [H],419
C-H,C#CN(N)C1S[CH]OC(C(=O)OC)C1F + [H],390
C-N,[C]#C + COC(=O)C1OCSC([N]N)C1F,390
C-O,C#CN(N)C1SCOC(C([O])=O)C1F + [CH3],373
N-H,C#CN([NH])C1SCOC(C(=O)OC)C1F + [H],345
C-N,C#C[N]N + COC(=O)C1OCS[CH]C1F,217
N-N,C#C[N]C1SCOC(C(=O)OC)C1F + [NH2],202

C#CN(Nc1nnsn1)C(C)=O

bond,radicals formed,bond dissociation enthalpy (kJ/mol)
C-H,[C]#CN(Nc1nnsn1)C(C)=O + [H],515
C-H,C#CN(Nc1nnsn1)C([CH2])=O + [H],414
C-C,C#CN([C]=O)Nc1nnsn1 + [CH3],391
C-N,C#CN([NH])C(C)=O + [c]1nnsn1,382
N-H,C#CN([N]c1nnsn1)C(C)=O + [H],380
C-N,C#C[N]Nc1nnsn1 + C[C]=O,283
N-N,C#C[N]C(C)=O + [NH]c1nnsn1,208

C#CN(c1ccc2c(c1)CCCC2)S(=O)(=O)c1n[nH]c(NO)n1

bond,radicals formed,bond dissociation enthalpy (kJ/mol)
C-H,[C]#CN(c1ccc2c(c1)CCCC2)S(=O)(=O)c1n[nH]c(NO)n1 + [H],510
C-H,C#CN(c1[c]cc2c(c1)CCCC2)S(=O)(=O)c1n[nH]c(NO)n1 + [H],480
C-H,C#CN(c1[c]c2c(cc1)CCCC2)S(=O)(=O)c1n[nH]c(NO)n1 + [H],479
C-H,C#CN(c1c[c]c2c(c1)CCCC2)S(=O)(=O)c1n[nH]c(NO)n1 + [H],470
C-N,[C]#C + O=S(=O)([N]c1ccc2c(c1)CCCC2)c1n[nH]c(NO)n1,430
C-H,C#CN(c1ccc2c(c1)CC[CH]C2)S(=O)(=O)c1n[nH]c(NO)n1 + [H],413
C-H,C#CN(c1ccc2c(c1)C[CH]CC2)S(=O)(=O)c1n[nH]c(NO)n1 + [H],413
N-H,C#CN(c1ccc2c(c1)CCCC2)S(=O)(=O)C1=N[N]C(NO)=N1 + [H],400
C-N,C#CN(c1ccc2c(c1)CCCC2)S(=O)(=O)c1n[c][nH]n1 + [NH]O,392
C-N,C#C[N]S(=O)(=O)c1n[nH]c(NO)n1 + [c]1ccc2c(c1)CCCC2,364
C-H,C#CN(c1ccc2c(c1)[CH]CCC2)S(=O)(=O)c1n[nH]c(NO)n1 + [H],360
C-H,C#CN(c1ccc2c(c1)CCC[CH]2)S(=O)(=O)c1n[nH]c(NO)n1 + [H],358
C-S,C#CN(c1ccc2c(c1)CCCC2)[S](=O)=O + ONc1n[c]n[nH]1,347
N-H,C#CN(c1ccc2c(c1)CCCC2)S(=O)(=O)c1n[nH]c([N]O)n1 + [H],334
O-H,C#CN(c1ccc2c(c1)CCCC2)S(=O)(=O)c1n[nH]c(N[O])n1 + [H],316
N-O,C#CN(c1ccc2c(c1)CCCC2)S(=O)(=O)c1n[nH]c([NH])n1 + [OH],212
N-S,C#C[N]c1ccc2c(c1)CCCC2 + O=[S](=O)c1n[nH]c(NO)n1,198